Calculated positions (Å) and forces (eV/Å, ±0.009), distorted molecules. Atoms in the order of the SMILES, hydrogens last

C#CCCS

Energy above the relaxed shape: 2.607 eV

Positions:
C1 -1.731 -0.875 0.947
C2 -0.971 -0.716 0.268
C3 0.101 -0.468 -0.722
C4 1.227 0.397 -0.192
S5 0.674 2.105 0.206
H6 -2.553 -1.105 1.648
H7 -0.188 -0.090 -1.633
H8 0.522 -1.403 -1.067
H9 1.606 -0.067 0.778
H10 2.126 0.535 -0.929
H11 -0.397 1.803 0.911

Forces:
C1 -23.124 -5.159 20.632
C2 22.321 5.006 -20.466
C3 0.933 -1.085 1.467
C4 1.585 0.106 0.983
S5 0.735 0.060 -0.601
H6 1.231 0.444 -0.976
H7 -1.529 1.356 -1.781
H8 0.251 -0.639 0.473
H9 -0.192 0.621 -1.342
H10 -1.812 -0.378 1.309
H11 -0.399 -0.330 0.304

Bond to hydrogen, length, relaxed length, force on H away from its neighbour:
C1–H6 1.105 1.061 -1.628
C3–H7 1.028 1.090 2.507
C3–H8 1.082 1.092 0.499
C4–H9 1.140 1.087 -1.458
C4–H10 1.171 1.089 -2.260
S5–H11 1.317 1.338 0.563

CC(=O)O[C@@H]1CC[C@H](S)C1=O

Energy above the relaxed shape: 0.756 eV

Positions:
C1 -0.606 -3.407 -0.938
C2 0.318 -2.287 -0.578
O3 1.492 -2.233 -0.822
O4 -0.356 -1.310 0.082
C5 0.383 -0.133 0.347
C6 -0.117 0.633 1.557
C7 0.468 2.031 1.315
C8 0.286 2.274 -0.189
S9 -1.318 3.129 -0.224
C10 0.252 0.872 -0.792
O11 0.085 0.598 -1.951
H12 -0.027 -4.251 -1.297
H13 -1.208 -3.692 -0.079
H14 -1.281 -3.064 -1.720
H15 1.444 -0.377 0.450
H16 0.207 0.194 2.496
H17 -1.207 0.666 1.539
H18 1.533 2.035 1.554
H19 -0.008 2.797 1.923
H20 1.073 2.876 -0.637
H21 -1.405 2.720 -1.775

Forces:
C1 -0.023 -0.048 0.006
C2 -0.029 0.021 0.021
O3 0.045 -0.005 -0.010
O4 0.008 0.017 -0.009
C5 0.041 -0.002 -0.008
C6 -0.008 -0.012 0.019
C7 0.650 -0.320 0.182
C8 -0.085 0.237 1.026
S9 0.069 -1.302 -4.504
C10 -0.372 0.160 -0.039
O11 0.000 0.059 0.029
H12 -0.011 0.019 0.005
H13 0.015 0.011 -0.016
H14 0.002 0.003 -0.001
H15 0.010 -0.009 0.015
H16 0.004 -0.002 -0.003
H17 0.020 0.002 -0.002
H18 0.025 -0.042 0.118
H19 0.031 0.005 0.012
H20 -0.098 0.071 -0.078
H21 -0.294 1.133 3.236

Bond to hydrogen, length, relaxed length, force on H away from its neighbour:
C1–H12 1.085 1.085 -0.022
C1–H13 1.087 1.087 -0.024
C1–H14 1.088 1.088 0.000
C5–H15 1.094 1.094 0.013
C6–H16 1.086 1.086 -0.001
C6–H17 1.091 1.091 -0.020
C7–H18 1.091 1.091 0.050
C7–H19 1.088 1.088 -0.003
C8–H20 1.087 1.087 0.001
S9–H21 1.606 1.339 -3.397

CS[C@@H](COC(C)=O)OC(C)=O

Energy above the relaxed shape: 5.034 eV

Positions:
C1 1.073 1.354 3.044
S2 1.527 1.979 1.442
C3 0.816 0.915 0.275
C4 1.226 -0.614 0.722
O5 0.613 -1.499 -0.222
C6 1.167 -1.505 -1.464
C7 0.250 -2.399 -2.377
O8 2.045 -0.944 -1.862
O9 -0.610 0.890 0.451
C10 -1.475 0.845 -0.708
C11 -2.784 0.945 -0.264
O12 -0.843 0.763 -1.768
H13 -0.077 1.385 3.102
H14 1.318 2.371 3.826
H15 1.524 0.586 3.302
H16 0.997 1.158 -0.720
H17 0.795 -0.884 1.549
H18 2.285 -0.616 0.543
H19 -0.784 -1.797 -2.858
H20 0.736 -2.551 -3.211
H21 -0.202 -3.145 -2.040
H22 -3.211 0.037 0.215
H23 -3.529 1.001 -1.207
H24 -3.083 1.782 0.308

Forces:
C1 -5.877 10.570 -0.201
S2 1.323 1.998 -0.083
C3 -1.946 -3.883 3.052
C4 1.417 3.422 -7.477
O5 0.477 -0.083 0.064
C6 -9.412 -5.662 1.302
C7 -1.265 9.260 -0.427
O8 7.332 4.644 -2.234
O9 -2.129 0.433 -0.480
C10 8.695 -0.078 -0.488
C11 -6.802 -1.328 -2.706
O12 -3.140 0.154 1.269
H13 1.786 -0.769 0.031
H14 -0.292 -3.182 -2.280
H15 3.884 -7.057 2.637
H16 1.032 0.360 -1.525
H17 -1.665 -0.978 5.054
H18 0.619 -0.501 0.845
H19 3.022 -0.825 1.722
H20 2.751 -1.243 -4.162
H21 -3.056 -6.588 3.512
H22 0.939 0.448 0.030
H23 1.830 -0.001 1.733
H24 0.479 0.889 0.812

Bond to hydrogen, length, relaxed length, force on H away from its neighbour:
C1–H13 1.152 1.086 -1.802
C1–H14 1.306 1.087 -3.898
C1–H15 0.927 1.086 8.468
C3–H16 1.040 1.088 1.723
C4–H17 0.971 1.086 5.316
C4–H18 1.074 1.087 0.470
C7–H19 1.290 1.088 -3.451
C7–H20 0.977 1.085 5.114
C7–H21 0.935 1.087 7.999
C11–H22 1.112 1.088 -0.714
C11–H23 1.203 1.084 -2.492
C11–H24 1.057 1.087 1.008